# Geometry and vibrations, calculated (isolated molecules, Å, at the energy minimum)

## COC(=O)[C@@H]1NCC[C@@H]([C@@H](C)N2CCC[C@@H]2Oc2cccnn2)N1, C16H25N5O3

Harmonic vibrations (cm^-1): 17, 26, 28, 38, 55, 70, 98, 107, 126, 145, 158, 163, 180, 189, 192, 219, 247, 252, 289, 296, 312, 328, 362, 380, 386, 409, 445, 468, 502, 521, 535, 553, 577, 600, 608, 630, 641, 673, 688, 755, 792, 815, 818, 828, 829, 846, 859, 878, 904, 914, 929, 937, 943, 957, 975, 993, 1005, 1007, 1009, 1023, 1026, 1048, 1051, 1055, 1091, 1099, 1117, 1126, 1140, 1156, 1176, 1178, 1181, 1184, 1185, 1202, 1218, 1228, 1240, 1244, 1261, 1264, 1275, 1282, 1324, 1325, 1336, 1345, 1348, 1354, 1358, 1367, 1372, 1384, 1398, 1399, 1415, 1420, 1425, 1433, 1471, 1476, 1479, 1487, 1487, 1497, 1500, 1501, 1502, 1506, 1509, 1515, 1540, 1596, 1640, 1774, 2909, 2934, 2953, 3026, 3036, 3045, 3059, 3060, 3065, 3067, 3082, 3089, 3099, 3121, 3124, 3132, 3136, 3146, 3149, 3181, 3192, 3206, 3220, 3510, 3521
Zero-point energy: 263.2 kcal/mol
Entropy at 298.15 K (vibrations below 60 cm^-1 counted as 60): 652.5 J/(mol K)
Rotational constants (GHz): 0.532, 0.110, 0.103

49
C16H25N5O3
C -1.620 0.205 0.593
H -3.838 -0.454 2.095
H 5.824 3.346 -1.715
C 1.517 -1.244 -2.674
H -1.199 2.759 -0.440
C -1.585 -1.785 2.886
H 0.134 -0.320 1.468
H -4.258 1.180 2.577
H -2.508 2.103 1.095
H -2.156 1.407 3.575
H -2.006 -0.810 0.414
H 0.757 0.797 -2.668
C -0.179 -1.703 -1.101
C 3.111 1.387 -2.055
O -1.040 -2.538 2.115
N 2.923 1.457 -3.363
N -2.459 0.471 3.337
N 0.205 -0.298 -0.935
H -0.460 -2.146 -0.148
H -3.556 1.042 0.142
H 1.815 -2.471 -0.915
H 2.572 -1.264 -2.930
C -0.368 2.070 -0.578
H 4.246 1.948 -0.308
N -0.688 0.218 1.719
H -0.543 -0.175 3.742
H 0.152 2.373 -1.483
H 5.373 3.427 -4.191
C -0.887 0.642 -0.681
H -1.028 -1.804 -1.796
O -2.447 -2.186 3.820
C -2.681 -3.599 3.840
C 1.137 0.054 -1.968
H 0.312 2.165 0.265
O 2.282 0.655 -1.302
H 0.877 -3.284 -2.175
C 4.996 2.801 -2.146
N 3.753 2.206 -4.109
C -1.284 -0.276 2.945
H -1.751 -4.134 4.012
H -3.378 -3.765 4.653
H -1.624 0.589 -1.501
H -3.107 -3.924 2.894
H 0.948 -1.313 -3.602
C 4.153 2.049 -1.378
C -3.432 0.550 2.249
C -2.821 1.068 0.950
C 4.747 2.849 -3.527
C 1.070 -2.326 -1.697

## FC(F)c1cccc(Cl)c1, C7H5ClF2

Harmonic vibrations (cm^-1): 22, 139, 156, 195, 288, 340, 408, 435, 491, 504, 555, 666, 691, 746, 806, 888, 923, 946, 1000, 1016, 1097, 1110, 1123, 1142, 1186, 1253, 1296, 1338, 1390, 1405, 1463, 1518, 1629, 1652, 3088, 3198, 3215, 3219, 3221
Zero-point energy: 65.4 kcal/mol
Entropy at 298.15 K (vibrations below 60 cm^-1 counted as 60): 385.4 J/(mol K)
Rotational constants (GHz): 2.167, 0.675, 0.521

15
C7H5ClF2
C -0.641 -0.841 0.659
H -0.832 -1.865 0.943
F 1.201 -2.739 -0.108
H -1.660 2.331 1.323
Cl 0.210 3.420 -0.503
C -0.120 1.781 -0.058
C -1.362 0.197 1.236
C 0.613 0.759 -0.645
H -2.123 -0.019 1.971
C 1.099 -1.673 -0.942
C 0.347 -0.556 -0.278
H 0.629 -2.021 -1.861
H 1.385 0.989 -1.364
F 2.360 -1.278 -1.254
C -1.108 1.516 0.880

## CO[C@@](O)(CF)Cc1ccc(C)cc1, C11H15FO2

Harmonic vibrations (cm^-1): 37, 44, 57, 69, 83, 126, 167, 188, 207, 253, 314, 320, 340, 365, 401, 409, 421, 452, 481, 519, 599, 645, 653, 722, 774, 785, 834, 856, 861, 895, 952, 965, 988, 1009, 1042, 1062, 1066, 1080, 1110, 1127, 1134, 1185, 1204, 1209, 1222, 1231, 1246, 1259, 1300, 1321, 1334, 1354, 1398, 1418, 1444, 1447, 1474, 1484, 1496, 1503, 1508, 1515, 1530, 1555, 1622, 1666, 3029, 3038, 3065, 3080, 3103, 3105, 3124, 3127, 3138, 3148, 3164, 3170, 3182, 3199, 3770
Zero-point energy: 152.6 kcal/mol
Entropy at 298.15 K (vibrations below 60 cm^-1 counted as 60): 503.4 J/(mol K)
Rotational constants (GHz): 1.606, 0.345, 0.329

29
C11H15FO2
C -2.793 -0.208 -1.250
H -3.632 -0.031 -3.221
C -0.710 0.169 0.620
C -2.505 -1.180 -0.297
H 3.799 -0.501 1.572
H 0.265 -0.285 2.464
C 0.432 0.335 1.583
C -1.479 -0.993 0.627
C -0.998 1.145 -0.338
H 3.215 1.355 -1.588
H -0.403 2.047 -0.366
C 1.771 -0.078 0.966
F 3.090 1.112 2.546
H 0.929 -1.463 -0.072
H -4.796 0.176 -1.920
C -3.916 -0.387 -2.232
H 3.443 -0.306 -1.006
H 0.525 1.370 1.907
H 4.100 1.072 -0.081
H -3.089 -2.091 -0.271
C 3.274 0.727 -0.704
H 2.572 -0.815 2.817
O 2.032 0.870 -0.033
O 1.734 -1.385 0.452
H -4.202 -1.434 -2.315
C -2.022 0.957 -1.254
H -1.279 -1.759 1.367
C 2.871 -0.144 2.015
H -2.228 1.726 -1.988

## CCO[C@@H]1C[C@@H](OC(F)(F)F)[C@H](Br)C[C@H]1O, C9H14BrF3O3

Harmonic vibrations (cm^-1): 22, 41, 46, 55, 68, 82, 114, 145, 189, 200, 244, 252, 277, 288, 305, 341, 401, 423, 462, 464, 471, 503, 514, 574, 598, 629, 667, 700, 768, 816, 826, 876, 904, 915, 957, 972, 1021, 1065, 1076, 1100, 1104, 1129, 1152, 1156, 1162, 1188, 1189, 1191, 1222, 1254, 1270, 1279, 1311, 1318, 1323, 1342, 1349, 1372, 1382, 1398, 1407, 1413, 1426, 1446, 1455, 1486, 1490, 1494, 1509, 1534, 3000, 3003, 3018, 3040, 3050, 3051, 3066, 3108, 3118, 3119, 3131, 3136, 3137, 3810
Zero-point energy: 148.5 kcal/mol
Entropy at 298.15 K (vibrations below 60 cm^-1 counted as 60): 552.4 J/(mol K)
Rotational constants (GHz): 0.381, 0.301, 0.202

30
C9H14BrF3O3
C 0.552 -0.082 0.377
C 2.480 -2.958 1.593
H 1.891 1.332 -0.478
F -4.318 0.329 0.278
H -0.175 -0.119 1.198
H 0.484 3.331 -0.036
Br 0.409 2.299 -2.841
C 1.242 -2.227 1.135
H -0.664 2.327 0.842
C 1.136 1.317 0.316
F -3.659 -0.771 -1.454
F -3.835 1.364 -1.552
H 0.746 -2.784 0.334
C -3.486 0.352 -0.746
H 0.528 -2.113 1.957
H -0.580 -1.422 -0.901
C -1.204 0.575 -1.294
H 0.623 -0.437 -1.734
O -2.240 0.473 -0.278
O 1.719 1.672 1.553
C -0.708 2.016 -1.258
H 2.220 -3.958 1.936
C -0.127 -0.433 -0.942
H 3.192 -3.046 0.775
H -1.637 0.352 -2.267
H 2.309 0.950 1.787
H 2.957 -2.423 2.412
O 1.634 -0.945 0.671
H -1.543 2.695 -1.400
C 0.052 2.334 0.016